Geometry (calculated, isolated molecules, Å, at the energy minimum):

45
C15H23N3O2S2
N -0.7440 2.9578 0.9697
H 0.3431 3.8527 -3.5280
H -1.7405 -3.5613 0.5306
C 1.4372 -2.0793 -1.1590
C 0.1656 2.9518 -1.6056
H -2.2448 -0.9355 4.3207
H 0.7335 1.6152 -4.7155
S 2.2689 1.3080 -0.8015
H -0.0086 0.3806 2.7653
H 0.5814 -3.5901 0.8826
C 0.6659 2.9480 -3.0112
C -1.9716 -1.6219 1.4573
H -1.6356 1.8944 2.5065
H -1.3805 -2.2299 -0.5705
C -0.8272 0.4189 3.4892
C -0.9503 3.6539 -1.1964
H 0.5398 -2.2313 -1.7646
N -1.3983 3.6511 0.0636
O 0.1003 -2.2223 2.3386
H -1.7763 -0.5797 1.2118
H -0.4644 0.9470 4.3758
H 2.5452 0.6223 -3.0838
H -0.8825 1.8367 -4.0434
S 0.2320 0.1830 -2.8472
H 1.7569 2.9499 -2.9859
C 1.9341 0.2256 -2.2738
H 1.9447 -1.4433 0.8401
H 0.5351 -0.6344 0.1913
H 1.9042 -3.0637 -1.0703
C -1.3020 -2.5651 0.4632
O -1.9530 1.0973 2.9469
C 1.0502 -1.5963 0.2332
C -1.2484 -0.9848 3.8772
C 0.7907 2.2294 -0.5879
C 0.1506 -2.5861 0.9560
C -1.2542 -1.9942 2.7442
H -1.5218 4.2603 -1.8876
H -0.5693 -1.3647 4.6428
N 0.3330 2.2505 0.6685
H -3.0494 -1.7565 1.5267
H 3.3539 -1.1075 -1.3851
H -1.6678 -2.9386 3.1235
C 0.1716 1.7245 -3.7887
H 2.6399 -1.6799 -2.8848
C 2.4124 -1.1927 -1.9341

Structure: OCC[C@H]1CC[C@@H](CCC[C@H]2SCCc3cnnnc3S2)O1

33
C11H17FN2O2
H -1.2709 0.2615 -0.6011
C 2.2161 3.1995 -0.4087
H 2.6093 -0.2507 -0.0719
C -1.5289 -1.8676 -0.5331
C -0.6449 -0.6212 -0.4455
H -0.1055 -0.6420 -2.5473
O 1.4245 3.3473 -1.5732
C 0.0599 -0.4959 0.9010
C -2.9541 -2.6146 1.5276
H -2.4364 -3.4842 1.8874
H 3.5571 1.8485 0.5593
N -4.4749 -0.9470 1.3567
C 0.3743 -0.6208 -1.5692
H 1.6147 3.3689 0.4901
C -2.6331 -1.8419 0.4598
H 0.6383 -1.4050 1.0866
H 1.5160 0.7916 1.8535
C 1.9863 0.6375 -0.2330
C 0.9808 0.7180 0.9056
N 1.2414 0.4996 -1.4991
H -0.6812 -0.4162 1.6968
H 3.5642 1.7318 -1.1924
H 1.8829 0.4866 -2.2828
H 0.3787 1.6225 0.7960
H -4.7181 -2.2817 2.8981
C -4.1224 -1.9988 2.0467
H 2.9670 3.9876 -0.4433
C 2.9118 1.8492 -0.3224
O -3.5258 -0.8418 0.3396
F 1.1059 -1.8317 -1.4903
H -1.9547 -1.9455 -1.5363
H 0.9501 2.5158 -1.6936
H -0.9285 -2.7596 -0.3618

Structure: OCC[C@H]1CC[C@H](Cc2ccno2)[C@H](F)N1

33
C11H17FN2O2
C -1.9956 0.5716 -0.0805
H -1.9768 1.7893 -2.6397
C -1.1116 -0.2732 -0.9860
N 4.3212 -1.7620 -0.8209
H -3.6738 1.9117 -0.1063
C 1.7915 -0.7248 1.5500
H 2.3311 0.0199 2.1359
C -3.0707 1.3551 -0.8286
H -1.7126 2.0796 1.2735
C -0.0593 -1.0083 -0.1671
O -1.7998 3.3896 -1.3346
H -0.6151 0.3703 -1.7143
H -1.7325 -0.9808 -1.5375
F 0.5393 1.7859 2.1790
C -2.5552 2.3264 -1.8809
H -3.7357 0.6350 -1.3120
H -3.4034 2.7816 -2.3901
H 4.6109 -3.7867 -0.6414
H 1.2861 -1.3934 2.2493
C 0.7642 -0.0237 0.6581
H -1.1562 2.9914 -0.7345
O 3.4846 -0.8646 -0.1564
H 1.2850 0.6621 -0.0142
H -2.5065 -0.1162 0.6127
C 2.7600 -1.5297 0.7616
C 4.0725 -2.9256 -0.2820
N -1.1354 1.5003 0.6725
H 2.6815 -3.6364 1.3399
H 0.6002 -1.5872 -0.8142
C 3.0835 -2.8471 0.7326
H -0.5482 -1.7210 0.5068
C -0.1731 0.8163 1.4979
H -0.6501 0.1947 2.2712

Structure: OCC[C@H]1CC[C@H](Cc2ccno2)[C@@H](F)N1